Computed deprotonation enthalpies (isolated molecules, 298.15 K, ±0.019 eV)

**CC(CC=O)[N+](=O)[O-]**

ion formed	atom	deprotonation enthalpy (eV)
C[C-](CC=O)[N+](=O)[O-]	C	15.051
CC([CH-]C=O)[N+](=O)[O-]	C	15.082

**CC(CN)CC=O**

ion formed	atom	deprotonation enthalpy (eV)
CC([CH-]C=O)CN	C	15.648

**CC(C[SiH3])CC=O**

ion formed	atom	deprotonation enthalpy (eV)
CC([CH-]C=O)C[SiH3]	C	15.589

**CC(F)CC=O**

ion formed	atom	deprotonation enthalpy (eV)
CC(F)[CH-]C=O	C	15.419

**CC(N)CC=O**

ion formed	atom	deprotonation enthalpy (eV)
CC(N)[CH-]C=O	C	15.661
CC([NH-])CC=O	N	16.718

**CC(O)CC=O**

ion formed	atom	deprotonation enthalpy (eV)
CC(O)[CH-]C=O	C	15.404
CC([O-])CC=O	O	15.917

**CC(S)CC=O**

ion formed	atom	deprotonation enthalpy (eV)
CC([S-])CC=O	S	14.973
CC(S)[CH-]C=O	C	15.364

**CC([SiH3])CC=O**

ion formed	atom	deprotonation enthalpy (eV)
CC([SiH3])[CH-]C=O	C	15.507

**CCC(C)CC=O**

ion formed	atom	deprotonation enthalpy (eV)
CCC(C)[CH-]C=O	C	15.704

**CCC(CC=O)C(N)=O**

ion formed	atom	deprotonation enthalpy (eV)
CCC([CH-]C=O)C(N)=O	C	15.044
CCC(CC=O)C([NH-])=O	N	15.329
CC[C-](CC=O)C(N)=O	C	15.877